Bond strengths (computed, isolated molecules, 298.15 K, some bonds left out, from a machine-learned potential, ±0.5 kcal/mol)

**C#CCC(=O)c1cccc(S)c1**

bond	radicals formed	bond dissociation enthalpy (kcal/mol)
C-H	[C]#CCC(=O)c1cccc(S)c1 + [H]	133.7
C-C	[C]#C + [CH2]C(=O)c1cccc(S)c1	117.7
C-H	C#CCC(=O)c1cc[c]c(S)c1 + [H]	113.2
C-H	C#CCC(=O)c1c[c]cc(S)c1 + [H]	113.0
C-H	C#CCC(=O)c1[c]ccc(S)c1 + [H]	112.9
C-H	C#CCC(=O)c1[c]c(S)ccc1 + [H]	112.2
C-C	C#CC[C]=O + Sc1c[c]ccc1	98.6
C-S	C#CCC(=O)c1c[c]ccc1 + [SH]	87.8
C-H	C#C[CH]C(=O)c1cccc(S)c1 + [H]	85.6
S-H	C#CCC(=O)c1cccc([S])c1 + [H]	81.0
C-C	C#C[CH2] + O=[C]c1cccc(S)c1	71.6

**C=CC(C)CCO**

bond	radicals formed	bond dissociation enthalpy (kcal/mol)
C-H	[CH]=CC(C)CCO + [H]	111.1
C-H	C=[C]C(C)CCO + [H]	108.0
O-H	C=CC(C)CC[O] + [H]	104.9
C-H	[CH2]C(C=C)CCO + [H]	102.1
C-H	C=CC(C)[CH]CO + [H]	99.6
C-C	[CH]=C + C[CH]CCO	99.4
C-H	C=CC(C)C[CH]O + [H]	95.3
C-O	[CH2]CC(C)C=C + [OH]	94.4
C-C	[CH2]C(C)C=C + [CH2]O	87.3
C-H	C=C[C](C)CCO + [H]	84.0
C-C	C=C[CH]CCO + [CH3]	75.6
C-C	C=C[CH]C + [CH2]CO	74.3

**ONC1CCCCC1Cl**

bond	radicals formed	bond dissociation enthalpy (kcal/mol)
C-H	ONC1CCC[CH]C1Cl + [H]	100.1
C-H	ONC1[CH]CCCC1Cl + [H]	99.8
C-H	ONC1CC[CH]CC1Cl + [H]	99.4
C-H	ONC1C[CH]CCC1Cl + [H]	99.3
C-H	ONC1CCCC[C]1Cl + [H]	97.9
C-H	ON[C]1CCCCC1Cl + [H]	92.0
C-Cl	ONC1[CH]CCCC1 + [Cl]	87.4
N-H	O[N]C1CCCCC1Cl + [H]	83.2
O-H	[O]NC1CCCCC1Cl + [H]	75.9
C-N	[NH]O + ClC1[CH]CCCC1	70.5
N-O	[OH] + [NH]C1CCCCC1Cl	64.1

**COCC(O)=CC(C)=O**

bond	radicals formed	bond dissociation enthalpy (kcal/mol)
C-O	COC[C]=CC(C)=O + [OH]	120.4
C-H	COCC(O)=[C]C(C)=O + [H]	117.5
C-C	[CH]=C(O)COC + C[C]=O	109.5
C-H	[CH2]OCC(O)=CC(C)=O + [H]	96.9
C-H	[CH2]C(=O)C=C(O)COC + [H]	96.0
O-H	COCC([O])=CC(C)=O + [H]	95.1
C-C	COCC(O)=C[C]=O + [CH3]	89.1
C-O	[CH3] + CC(=O)C=C(O)C[O]	83.9
C-H	CO[CH]C(O)=CC(C)=O + [H]	83.6
C-O	C[O] + [CH2]C(O)=CC(C)=O	73.0